# Electron affinities of radicals (calculated, gas phase, 298.15 K, from a machine-learned potential, ±0.5 kcal/mol)

radical	anion	electron affinity (kcal/mol)
[C]#CC1CC(SC)CCC1=O	[C-]#CC1CC(SC)CCC1=O	80.0
C#C[C]1CC(SC)CCC1=O	C#C[C-]1CC(SC)CCC1=O	48.8
C#CC1CC(SC)C[CH]C1=O	C#CC1CC(SC)C[CH-]C1=O	46.5